# Computed conformers (gas phase, atoms numbered as in the SMILES, hydrogens last, ±0.1 kcal/mol)

## C#Cc1c(O[C@@H](C)OCC)ccc(NCc2cnsn2)c1O

conformer,shape,relative energy (kcal/mol)
1,C3-C4-O5-C6 144°; C4-O5-C6-C7 -53°; O5-C6-O8-C9 61°; C6-O8-C9-C10 177°; C12-C13-N14-C15 -17°,0.00
2,C3-C4-O5-C6 -168°; C4-O5-C6-C7 164°; O5-C6-O8-C9 -62°; C6-O8-C9-C10 167°; C12-C13-N14-C15 21°,0.62
3,C3-C4-O5-C6 -80°; C4-O5-C6-C7 167°; O5-C6-O8-C9 -66°; C6-O8-C9-C10 165°; C12-C13-N14-C15 -20°,0.68
4,C3-C4-O5-C6 77°; C4-O5-C6-C7 74°; O5-C6-O8-C9 71°; C6-O8-C9-C10 85°; C12-C13-N14-C15 23°,1.61
5,C3-C4-O5-C6 -180°; C4-O5-C6-C7 173°; O5-C6-O8-C9 -60°; C6-O8-C9-C10 163°; C12-C13-N14-C15 96°,2.81

## C#Cc1c(O[C@@H](O)NN)cc(C)c2nn[nH]c12

conformer,shape,relative energy (kcal/mol)
1,C3-C4-O5-C6 140°; C4-O5-C6-O7 89°; O5-C6-O7-H20 163°; O5-C6-N8-N9 59°; C6-N8-N9-H22 -35°,0.00
2,C3-C4-O5-C6 148°; C4-O5-C6-O7 89°; O5-C6-O7-H20 166°; O5-C6-N8-N9 66°; C6-N8-N9-H22 -80°,0.16
3,C3-C4-O5-C6 156°; C4-O5-C6-O7 80°; O5-C6-O7-H20 67°; O5-C6-N8-N9 165°; C6-N8-N9-H22 80°,0.61
4,C3-C4-O5-C6 173°; C4-O5-C6-O7 69°; O5-C6-O7-H20 69°; O5-C6-N8-N9 -80°; C6-N8-N9-H22 -114°,1.76
5,C3-C4-O5-C6 78°; C4-O5-C6-O7 65°; O5-C6-O7-H20 -63°; O5-C6-N8-N9 -69°; C6-N8-N9-H22 84°,3.05

## C#Cc1c(OC)cc2cccnc2c1CC

conformer,shape,relative energy (kcal/mol)
1,C3-C4-O5-C6 180°; C13-C14-C15-C16 87°,0.00
2,C3-C4-O5-C6 80°; C13-C14-C15-C16 -84°,2.96
3,C3-C4-O5-C6 82°; C13-C14-C15-C16 87°,3.01

## C#Cc1c(Oc2cc(C(F)F)ncn2)cc(C=O)c2nccnc12

conformer,shape,relative energy (kcal/mol)
1,C3-C4-O5-C6 -73°; C4-O5-C6-C7 169°; C7-C8-C9-F10 -98°; C15-C16-C17-O18 1°,0.00
2,C3-C4-O5-C6 73°; C4-O5-C6-C7 -170°; C7-C8-C9-F10 -91°; C15-C16-C17-O18 0°,0.11

## C#Cc1c(Oc2nnsn2)sc([C@@H](C)C(N)=O)c1Br

conformer,shape,relative energy (kcal/mol)
1,C3-C4-O5-C6 -75°; C4-O5-C6-N7 173°; S11-C12-C13-C14 -42°; C12-C13-C15-N16 83°; C13-C15-N16-H25 -11°,0.00
2,C3-C4-O5-C6 -68°; C4-O5-C6-N7 -18°; S11-C12-C13-C14 -43°; C12-C13-C15-N16 81°; C13-C15-N16-H25 -10°,0.60
3,C3-C4-O5-C6 65°; C4-O5-C6-N7 19°; S11-C12-C13-C14 -43°; C12-C13-C15-N16 79°; C13-C15-N16-H25 -170°,0.61
4,C3-C4-O5-C6 -71°; C4-O5-C6-N7 -14°; S11-C12-C13-C14 108°; C12-C13-C15-N16 37°; C13-C15-N16-H25 -175°,2.02

## C#Cc1c(S(=O)(=O)NC2(C=O)CCNCC2)noc1CCO

conformer,shape,relative energy (kcal/mol)
1,C3-C4-S5-O6 77°; C4-S5-N8-C9 84°; S5-N8-C9-C10 -165°; N8-C9-C10-O11 1°; O18-C19-C20-C21 -100°; N8 on C9 equatorial; C10 on C9 axial; hydrogen bond N8-H···O11 2.06 Å,0.00
2,C3-C4-S5-O6 -121°; C4-S5-N8-C9 -77°; S5-N8-C9-C10 -66°; N8-C9-C10-O11 147°; O18-C19-C20-C21 81°; N8 on C9 equatorial; C10 on C9 axial,0.20
3,C3-C4-S5-O6 -71°; C4-S5-N8-C9 -86°; S5-N8-C9-C10 166°; N8-C9-C10-O11 0°; O18-C19-C20-C21 -88°; N8 on C9 equatorial; C10 on C9 axial; hydrogen bond N8-H···O11 2.05 Å,0.44
4,C3-C4-S5-O6 -89°; C4-S5-N8-C9 -76°; S5-N8-C9-C10 67°; N8-C9-C10-O11 -115°; O18-C19-C20-C21 86°; N8 on C9 equatorial; C10 on C9 axial,1.79
5,C3-C4-S5-O6 59°; C4-S5-N8-C9 -79°; S5-N8-C9-C10 165°; N8-C9-C10-O11 -7°; O18-C19-C20-C21 75°,2.63